Computed conformers (isolated molecules, atoms numbered as in the SMILES, hydrogens last, ±0.004 eV):

C=C/C=C(/OC)C(=O)c1ccco1:

conformer: shape, energy above the lowest (eV)
1: C1-C2-C3-C4 180°; C3-C4-O5-C6 -1°; C3-C4-C7-O8 32°; C4-C7-C9-C10 6°, 0.000
2: C1-C2-C3-C4 -179°; C3-C4-O5-C6 -3°; C3-C4-C7-O8 -44°; C4-C7-C9-C10 170°, 0.024
3: C1-C2-C3-C4 179°; C3-C4-O5-C6 -117°; C3-C4-C7-O8 34°; C4-C7-C9-C10 8°, 0.077
4: C1-C2-C3-C4 179°; C3-C4-O5-C6 -130°; C3-C4-C7-O8 42°; C4-C7-C9-C10 -172°, 0.124

C=C/C=C(\OC)C(=O)c1ccco1:

1: C1-C2-C3-C4 -180°; C3-C4-O5-C6 -109°; C3-C4-C7-O8 22°; C4-C7-C9-C10 10°, 0.000
2: C1-C2-C3-C4 178°; C3-C4-O5-C6 142°; C3-C4-C7-O8 150°; C4-C7-C9-C10 166°, 0.005
3: C1-C2-C3-C4 179°; C3-C4-O5-C6 122°; C3-C4-C7-O8 -27°; C4-C7-C9-C10 174°, 0.048

N#Cc1ccc(C[C@@H](S)C#N)cc1:

1: C5-C6-C7-C8 97°; C6-C7-C8-S9 -62°; C7-C8-S9-H19 65°, 0.000
2: C5-C6-C7-C8 -87°; C6-C7-C8-S9 172°; C7-C8-S9-H19 66°, 0.025
3: C5-C6-C7-C8 97°; C6-C7-C8-S9 -58°; C7-C8-S9-H19 -168°, 0.047
4: C5-C6-C7-C8 76°; C6-C7-C8-S9 65°; C7-C8-S9-H19 -63°, 0.052
5: C5-C6-C7-C8 -100°; C6-C7-C8-S9 65°; C7-C8-S9-H19 71°, 0.053